# Tautomers, calculated (gas phase, 298.15 K, ±0.013 to 0.03 eV)

tautomer A,tautomer B,ΔH (A to B) (eV),ΔG (A to B) (eV)
NC(=O)c1cc(=O)c2ccccc2o1,N=C(O)c1cc(=O)c2ccccc2o1,0.503,0.524
Nc1cc(=O)c2ccccc2o1,N=C1CC(=O)c2ccccc2O1,0.277,0.266
Nc1cc(=O)c2ccccc2o1,N=c1cc(O)c2ccccc2o1,0.347,0.353
CC(=O)Cc1cc(=O)cco1,CC(O)=Cc1cc(=O)cco1,0.144,0.177
CC(=O)Cc1cc(=O)cco1,CC(=O)C=C1CC(=O)C=CO1,0.408,0.395
CC(=O)Cc1cc(=O)cco1,C=C(O)Cc1cc(=O)cco1,0.483,0.506
CC(=O)Cc1cc(=O)cco1,C=C(O)C=C1C=C(O)C=CO1,1.067,1.094
CC(=O)Nc1cc(=O)cco1,CC(=O)N=C1CC(=O)C=CO1,0.488,0.478
CC(=O)Nc1cc(=O)cco1,C=C(O)N=C1CC(=O)C=CO1,1.229,1.261
CC(=O)Nc1cc(=O)cco1,CC(=O)N=c1cc(O)cco1,0.443,0.470
CC(=O)Nc1cc(=O)cco1,CC(O)=Nc1cc(=O)cco1,0.387,0.414
CC(=O)c1cc(=O)cco1,C=C(O)c1cc(=O)cco1,0.405,0.424
O=c1ccoc(S)c1,Oc1ccoc(=S)c1,0.016,0.038
O=c1ccoc(S)c1,O=C1C=COC(=S)C1,0.190,0.190
C#CN(NC(C)=O)C(=O)O,C#CN(NC(=C)O)C(=O)O,0.961,0.985
C#CN(NC(C)=O)C(=O)O,C#CN(N=C(C)O)C(=O)O,0.259,0.307
C=CCNC(=O)O,C=CCN=C(O)O,0.858,0.874
C=CN(C(N)=O)C(=O)O,C=CN(C(=N)O)C(=O)O,0.679,0.696
C=CNC(=O)O,C=CN=C(O)O,0.840,0.838
C=CNC(=O)O,CC=NC(=O)O,0.242,0.220
CC#CN(C(C)=O)C(=O)O,C=C(O)N(C#CC)C(=O)O,0.923,0.926
CC(=O)CN(B(O)O)C(=O)O,CC(O)=CN(B(O)O)C(=O)O,0.576,0.580
CC(=O)CN(B(O)O)C(=O)O,C=C(O)CN(B(O)O)C(=O)O,0.571,0.613